## Electron affinities of radicals (calculated, isolated molecules, 298.15 K, ±0.017 eV)

radical: anion | electron affinity (eV)
[SiH3]CC=C[S]: [SiH3]CC=C[S-] | 2.236